## Geometry and vibrations of C#Cc1cc2cccc(CO)c2[nH]1, C11H9NO, computed (isolated molecules, Å, at the energy minimum)

Vibrational wavenumbers, cm⁻¹: 83, 96, 108, 146, 204, 239, 263, 331, 372, 407, 428, 485, 520, 530, 560, 574, 599, 601, 641, 675, 680, 743, 759, 785, 822, 884, 908, 969, 977, 1000, 1041, 1066, 1083, 1159, 1185, 1201, 1232, 1274, 1325, 1350, 1366, 1389, 1415, 1433, 1477, 1511, 1534, 1567, 1642, 1660, 2170, 3037, 3089, 3172, 3188, 3204, 3262, 3462, 3656, 3830
Zero-point energy: 451 kJ/mol
Entropy at 298.15 K (vibrations below 60 cm^-1 counted as 60): 428.9 J/(mol K)
Rotational constants (GHz): 1.289, 0.649, 0.439

22
C#Cc1cc2cccc(CO)c2[nH]1 C11H9NO
C -0.658 -4.146 -1.971
C -0.599 -2.982 -1.656
C -0.521 -1.621 -1.269
C -1.083 -0.509 -1.847
C -0.708 0.612 -1.046
C -0.967 1.991 -1.108
C -0.439 2.810 -0.130
C 0.352 2.285 0.911
C 0.644 0.935 0.996
C 1.536 0.363 2.056
O 1.022 -0.845 2.615
C 0.090 0.113 0.006
N 0.202 -1.241 -0.155
H -0.714 -5.168 -2.253
H -1.687 -0.510 -2.738
H -1.572 2.402 -1.904
H -0.634 3.872 -0.156
H 0.752 2.955 1.662
H 2.501 0.083 1.631
H 1.718 1.109 2.832
H 0.165 -0.646 2.998
H 0.601 -1.862 0.527